**Acidities, calculated (gas phase, 298.15 K, ±2 kJ/mol)**

C#CCCC(=O)SCc1ccc(C)cc1:

ion formed	atom	deprotonation enthalpy (kJ/mol)
C#CC[CH-]C(=O)SCc1ccc(C)cc1	C	1477.7
[C-]#CCCC(=O)SCc1ccc(C)cc1	C	1571.3

O=C(Oc1nnn[nH]1)n1nc2cccc(C(O)c3ncn[nH]3)c2n1:

ion formed	atom	deprotonation enthalpy (kJ/mol)
O=C(Oc1nnn[n-]1)n1nc2cccc(C(O)c3ncn[nH]3)c2n1	N	1312.2
O=C(Oc1nnn[nH]1)n1nc2cccc(C(O)c3ncn[n-]3)c2n1	N	1388.0
O=C(Oc1nnn[nH]1)n1nc2cccc(C([O-])c3ncn[nH]3)c2n1	O	1435.6

OOCCc1ccc(Cl)cc1:

ion formed	atom	deprotonation enthalpy (kJ/mol)
[O-]OCCc1ccc(Cl)cc1	O	1500.3

CN(C)C(O)C(=O)OCCN:

ion formed	atom	deprotonation enthalpy (kJ/mol)
CN(C)C([O-])C(=O)OCCN	O	1494.7
CN(C)[C-](O)C(=O)OCCN	C	1544.0
CN(C)C(O)C(=O)OCC[NH-]	N	1607.7

CC(C)(C)CNC(=O)NCF:

ion formed	atom	deprotonation enthalpy (kJ/mol)
CC(C)(C)C[N-]C(=O)NCF	N	1470.6
CC(C)(C)CNC(=O)[N-]CF	N	1473.5

CC(=O)c1cocc1C#N:

ion formed	atom	deprotonation enthalpy (kJ/mol)
[CH2-]C(=O)c1cocc1C#N	C	1482.5

CC#CC(C)CC=O:

ion formed	atom	deprotonation enthalpy (kJ/mol)
CC#CC(C)[CH-]C=O	C	1509.7

C=CCCN(C)C(=O)COC(F)(F)F:

ion formed	atom	deprotonation enthalpy (kJ/mol)
C=CCCN(C)C(=O)[CH-]OC(F)(F)F	C	1515.5

O=C1CC1CO:

ion formed	atom	deprotonation enthalpy (kJ/mol)
O=C1[CH-]C1CO	C	1503.6
O=C1C[C-]1CO	C	1509.1
O=C1CC1C[O-]	O	1523.3